Bonds broken and formed (computed, gas phase, 298.15 K, bond dissociation enthalpies in kcal/mol, machine-learned potential, ±0.5 kcal/mol)

N#Cc1cc(C=O)on1 + OO → O + N#Cc1cc(C(=O)O)on1; broken H-C in N#Cc1cc(C=O)on1 92.9, O-O in OO 50.1; formed H-O in O 118.6, C-O in N#Cc1cc(C(=O)O)on1 110.4; ΔH 143.0 - 229.0 = -86.0 kcal/mol